Bonds broken and formed (calculated, isolated molecules, 298.15 K, bond dissociation enthalpies in kcal/mol, from a machine-learned potential, ±0.5 kcal/mol)

COCCOCC(=O)O + Br (hydrogen bromide) -> COCCOCBr + O=CO (formic acid): ΔH 8.3 kcal/mol
  broken: C-C in COCCOCC(=O)O 89.4, Br-H in Br (hydrogen bromide) 87.2
  formed: C-Br in COCCOCBr 69.9, C-H in O=CO (formic acid) 98.4